Bond lengths and angles (computed, isolated molecules, atoms numbered as in the SMILES, hydrogens last):

CC(=O)N[C@]1(NO)S[C@H](NN)[C@]2(Cl)CC[C@H]12

bond: length (Å)
C1-C2: 1.506
C2=O3: 1.220
C2-N4: 1.364
N4-C5: 1.451
C5-N6: 1.456
N6-O7: 1.431
C5-S8: 1.826
S8-C9: 1.829
C9-N10: 1.441
N10-N11: 1.424
C9-C12: 1.521
C12-Cl13: 1.787
C12-C14: 1.544
C14-C15: 1.547
C15-C16: 1.544
C16-C5: 1.532
C16-C12: 1.551
C1-H17: 1.086
C1-H18: 1.087
C1-H19: 1.088
N4-H20: 1.005
N6-H21: 1.018
O7-H22: 0.960
C9-H23: 1.096
N10-H24: 1.013
N11-H25: 1.011
N11-H26: 1.017
C14-H27: 1.087
C14-H28: 1.086
C15-H29: 1.086
C15-H30: 1.087
C16-H31: 1.086

angle: value (degrees)
C1-C2-O3: 122.3
C1-C2-N4: 115.8
O3-C2-N4: 121.8
C2-N4-C5: 120.3
N4-C5-N6: 113.8
N4-C5-S8: 107.2
N4-C5-C16: 113.8
N6-C5-S8: 110.0
N6-C5-C16: 106.5
S8-C5-C16: 105.4
C5-N6-O7: 108.8
C5-S8-C9: 89.9
S8-C9-N10: 111.0
S8-C9-C12: 104.5

CC(=O)N[C@]1(NS(=O)(=O)c2ncncn2)CSCN1

bond: length (Å)
C1-C2: 1.505
C2=O3: 1.224
C2-N4: 1.355
N4-C5: 1.457
C5-N6: 1.475
N6-S7: 1.615
S7=O8: 1.423
S7=O9: 1.425
S7-C10: 1.799
C10:N11: 1.327
N11:C12: 1.332
C12:N13: 1.331
N13:C14: 1.332
C14:N15: 1.333
C5-C16: 1.541
C16-S17: 1.798
S17-C18: 1.818
C18-N19: 1.459
N19-C5: 1.444
N15:C10: 1.323
C1-H20: 1.088
C1-H21: 1.087
C1-H22: 1.087
N4-H23: 1.004
N6-H24: 1.017
C12-H25: 1.082
C14-H26: 1.081
C16-H27: 1.085
C16-H28: 1.090
C18-H29: 1.087
C18-H30: 1.089
N19-H31: 1.011

angle: value (degrees)
C1-C2-O3: 122.2
C1-C2-N4: 116.2
O3-C2-N4: 121.5
C2-N4-C5: 123.1
N4-C5-N6: 106.0
N4-C5-C16: 110.4
N4-C5-N19: 107.6
N6-C5-C16: 112.3
N6-C5-N19: 112.2
C16-C5-N19: 108.2
C5-N6-S7: 128.9
N6-S7-O8: 106.0
N6-S7-O9: 109.1
N6-S7-C10: 107.2

CC(=O)N[C@]1(Nc2ccncn2)CCC[C@H]2OCNC[C@@H]21

bond: length (Å)
C1-C2: 1.508
C2=O3: 1.225
C2-N4: 1.354
N4-C5: 1.463
C5-N6: 1.468
N6-C7: 1.366
C7:C8: 1.410
C8:C9: 1.372
C9:N10: 1.348
N10:C11: 1.323
C11:N12: 1.338
C5-C13: 1.538
C13-C14: 1.529
C14-C15: 1.532
C15-C16: 1.508
C16-O17: 1.420
O17-C18: 1.414
C18-N19: 1.463
N19-C20: 1.465
C20-C21: 1.535
C21-C5: 1.530
N12:C7: 1.335
C21-C16: 1.530
C1-H22: 1.088
C1-H23: 1.087
C1-H24: 1.088
N4-H25: 1.010
N6-H26: 1.012
C8-H27: 1.081
C9-H28: 1.082
C11-H29: 1.083
C13-H30: 1.090
C13-H31: 1.092
C14-H32: 1.093
C14-H33: 1.090
C15-H34: 1.090
C15-H35: 1.092
C16-H36: 1.094
C18-H37: 1.095
C18-H38: 1.095
N19-H39: 1.011
C20-H40: 1.096
C20-H41: 1.090
C21-H42: 1.086

angle: value (degrees)
C1-C2-O3: 121.6
C1-C2-N4: 115.5
O3-C2-N4: 122.9
C2-N4-C5: 124.7
N4-C5-N6: 105.8
N4-C5-C13: 112.0
N4-C5-C21: 106.4
N6-C5-C13: 111.0
N6-C5-C21: 112.8
C13-C5-C21: 108.7
C5-N6-C7: 125.7
N6-C7-C8: 119.0
N6-C7-N12: 120.4
C8-C7-N12: 120.5